**Computed conformers (gas phase, atoms numbered as in the SMILES, hydrogens last, ±0.4 kJ/mol)**

N#CN1CC[C@@H](Br)CC1=O

conformer  shape                    relative energy (kJ/mol)
1          differs in other angles  0.0
2          differs in other angles  1.9

C=CCCOCc1ccc(C)cc1

conformer  shape                                                                                        relative energy (kJ/mol)
1          C1-C2-C3-C4 118°; C2-C3-C4-O5 64°; C3-C4-O5-C6 -176°; C4-O5-C6-C7 69°; O5-C6-C7-C8 -135°     0.0
2          C1-C2-C3-C4 121°; C2-C3-C4-O5 62°; C3-C4-O5-C6 180°; C4-O5-C6-C7 -70°; O5-C6-C7-C8 133°      0.4
3          C1-C2-C3-C4 -3°; C2-C3-C4-O5 -72°; C3-C4-O5-C6 180°; C4-O5-C6-C7 -71°; O5-C6-C7-C8 119°      2.8
4          C1-C2-C3-C4 121°; C2-C3-C4-O5 64°; C3-C4-O5-C6 -179°; C4-O5-C6-C7 178°; O5-C6-C7-C8 145°     3.1
5          C1-C2-C3-C4 -116°; C2-C3-C4-O5 -177°; C3-C4-O5-C6 -180°; C4-O5-C6-C7 178°; O5-C6-C7-C8 145°  3.8

CC(=O)O/C=C\[C@@H](C=O)c1ccc(C)cc1

conformer  shape                                                                                       relative energy (kJ/mol)
1          C1-C2-O4-C5 -178°; C2-O4-C5-C6 176°; C5-C6-C7-C8 166°; C6-C7-C8-O9 5°; C6-C7-C10-C11 120°   0.0
2          C1-C2-O4-C5 -179°; C2-O4-C5-C6 173°; C5-C6-C7-C8 165°; C6-C7-C8-O9 7°; C6-C7-C10-C11 117°   0.0
3          C1-C2-O4-C5 -179°; C2-O4-C5-C6 177°; C5-C6-C7-C8 161°; C6-C7-C8-O9 7°; C6-C7-C10-C11 -67°   0.1
4          C1-C2-O4-C5 -178°; C2-O4-C5-C6 179°; C5-C6-C7-C8 158°; C6-C7-C8-O9 6°; C6-C7-C10-C11 112°   0.4
5          C1-C2-O4-C5 -178°; C2-O4-C5-C6 -179°; C5-C6-C7-C8 155°; C6-C7-C8-O9 7°; C6-C7-C10-C11 110°  0.5